Calculated geometry and vibrations (gas phase, Å, at the energy minimum)

NC(=O)/C=C\Cc1ccccc1, C10H11NO:

Vibrational wavenumbers, cm⁻¹: 27, 38, 61, 108, 180, 231, 239, 326, 359, 386, 411, 489, 499, 537, 590, 628, 676, 712, 726, 761, 806, 848, 863, 868, 932, 946, 992, 1008, 1009, 1018, 1042, 1051, 1092, 1107, 1171, 1199, 1202, 1226, 1278, 1317, 1331, 1336, 1366, 1461, 1484, 1489, 1532, 1626, 1632, 1652, 1693, 1749, 3052, 3136, 3151, 3167, 3169, 3179, 3187, 3195, 3206, 3609, 3748
Zero-point energy: 497 kJ/mol
Entropy at 298.15 K (vibrations below 60 cm^-1 counted as 60): 439.0 J/(mol K)
Rotational constants (GHz): 2.368, 0.476, 0.426

23
NC(=O)/C=C\Cc1ccccc1 C10H11NO
H 0.67 1.43 4.61
H 1.41 1.12 0.20
C 0.66 0.58 2.76
C 0.20 -0.57 -2.40
C -2.19 0.60 -1.61
H 1.35 -1.94 0.49
H -1.13 1.16 0.18
H 1.13 -1.01 -2.72
O 0.35 1.60 2.16
C -1.08 0.66 -0.78
C 1.33 0.13 -0.25
H -0.85 -1.13 -4.19
H 0.88 -1.60 2.76
N 0.75 0.55 4.12
H 1.15 -0.23 4.60
C -2.11 -0.05 -2.84
C 0.13 0.08 -1.17
C 0.92 -0.73 2.11
H -2.98 -0.09 -3.48
H 2.23 -0.07 -0.83
C -0.92 -0.63 -3.24
H -3.12 1.06 -1.30
C 1.20 -0.91 0.82

O=C(O)[C@H](/C=N\O)[C@H](O)Cc1ccc2nocc2c1C(F)(F)F, C13H11F3N2O5:

Vibrational wavenumbers, cm⁻¹: 16, 24, 39, 43, 47, 56, 96, 105, 132, 147, 177, 184, 195, 230, 268, 274, 292, 313, 338, 364, 376, 384, 412, 465, 478, 509, 516, 529, 546, 575, 583, 609, 611, 622, 647, 670, 701, 734, 749, 757, 782, 808, 828, 830, 865, 896, 900, 910, 934, 935, 967, 991, 994, 1024, 1060, 1118, 1133, 1164, 1168, 1170, 1176, 1186, 1194, 1222, 1254, 1281, 1294, 1310, 1325, 1340, 1353, 1382, 1387, 1400, 1403, 1425, 1444, 1456, 1503, 1509, 1571, 1608, 1687, 1702, 1802, 3039, 3080, 3088, 3144, 3178, 3197, 3220, 3300, 3760, 3776, 3843
Zero-point energy: 635 kJ/mol
Entropy at 298.15 K (vibrations below 60 cm^-1 counted as 60): 619.9 J/(mol K)
Rotational constants (GHz): 0.462, 0.158, 0.127

34
O=C(O)[C@H](/C=N\O)[C@H](O)Cc1ccc2nocc2c1C(F)(F)F C13H11F3N2O5
C -1.08 0.57 -1.82
C -1.37 0.83 -4.40
C -1.48 1.96 -1.40
O 1.62 0.76 0.44
H 0.22 -0.83 3.05
H 2.97 0.43 3.28
C -0.65 -0.14 0.58
C 0.88 -0.08 2.61
C -0.75 -1.12 -3.61
F -0.52 2.59 -0.72
H -1.21 -0.92 1.10
C 0.80 -0.19 1.07
H 1.26 1.63 0.66
N 2.75 -1.54 3.26
C -1.10 0.21 -3.20
C 0.45 1.27 3.11
C -0.40 -2.10 -2.64
H -0.16 -3.11 -2.94
H 0.00 2.17 4.68
O 1.80 -2.53 2.97
C -0.40 -1.72 -1.34
H 1.23 -1.16 0.81
H 2.28 -3.34 3.17
O 0.31 2.27 2.43
C -0.73 -0.38 -0.90
N -0.81 -1.28 -4.91
C 2.27 -0.37 3.09
O -1.20 -0.04 -5.40
H -1.67 1.82 -4.68
H -1.09 0.82 0.87
O 0.24 1.27 4.43
F -2.57 1.96 -0.63
H -0.15 -2.44 -0.57
F -1.76 2.73 -2.46

O=C(O)[C@H](/C=N\O)[C@@H](O)Cc1ccc2nocc2c1C(F)(F)F, C13H11F3N2O5:

Vibrational wavenumbers, cm⁻¹: 26, 38, 48, 62, 83, 87, 116, 137, 159, 178, 193, 214, 219, 233, 264, 275, 302, 314, 352, 364, 388, 401, 442, 450, 497, 509, 518, 545, 577, 590, 609, 614, 626, 631, 669, 696, 727, 745, 752, 776, 786, 810, 828, 847, 876, 881, 902, 914, 929, 938, 972, 976, 1001, 1006, 1044, 1121, 1123, 1164, 1168, 1175, 1190, 1207, 1217, 1238, 1258, 1286, 1296, 1310, 1324, 1329, 1374, 1382, 1389, 1402, 1408, 1426, 1444, 1446, 1492, 1507, 1569, 1602, 1684, 1698, 1816, 3031, 3060, 3076, 3142, 3199, 3210, 3224, 3300, 3589, 3752, 3837
Zero-point energy: 638 kJ/mol
Entropy at 298.15 K (vibrations below 60 cm^-1 counted as 60): 599.9 J/(mol K)
Rotational constants (GHz): 0.416, 0.191, 0.177

34
O=C(O)[C@H](/C=N\O)[C@@H](O)Cc1ccc2nocc2c1C(F)(F)F C13H11F3N2O5
C 1.78 -0.83 2.42
C 0.19 0.41 -2.07
C -0.07 -1.78 -0.75
O -0.42 0.77 4.68
H 1.45 1.03 -0.33
C -2.30 -0.57 0.85
H 0.38 -1.57 -2.80
C -0.89 -0.65 1.37
C 1.45 -1.31 1.20
C -1.26 0.51 3.68
O 2.04 -1.11 -1.68
H -0.29 2.49 -3.12
O 1.63 0.36 -4.01
H 2.21 -1.78 0.59
O -1.03 2.71 -1.47
F -2.82 -1.78 0.64
H -0.89 0.45 -2.17
F -2.38 0.10 -0.31
H -2.28 0.83 3.82
H -1.37 3.53 -1.10
C -0.58 -0.12 2.67
N 0.05 2.41 -0.60
H -1.12 -1.86 -1.00
O 0.33 2.13 -3.78
H 2.78 -0.91 2.82
C 0.60 1.31 -0.94
C 0.12 -1.22 0.64
C 0.79 0.95 -3.38
C 0.74 -0.21 3.18
N 0.85 0.32 4.39
C 0.64 -1.04 -1.88
F -3.11 0.05 1.71
H 0.33 -2.80 -0.75
H 2.43 -0.81 -2.51

COC(=O)CC(C)(C)Br, C6H11BrO2:

Vibrational wavenumbers, cm⁻¹: 33, 95, 123, 154, 174, 211, 259, 277, 287, 289, 302, 356, 376, 443, 594, 600, 731, 829, 914, 921, 965, 1002, 1045, 1060, 1137, 1171, 1186, 1215, 1240, 1278, 1315, 1386, 1407, 1422, 1458, 1480, 1488, 1497, 1498, 1508, 1510, 1514, 1792, 3045, 3048, 3063, 3068, 3108, 3129, 3132, 3134, 3137, 3150, 3183
Zero-point energy: 435 kJ/mol
Entropy at 298.15 K (vibrations below 60 cm^-1 counted as 60): 433.0 J/(mol K)
Rotational constants (GHz): 2.611, 0.503, 0.466

20
COC(=O)CC(C)(C)Br C6H11BrO2
H -1.53 -0.17 2.19
C 3.16 1.23 -0.15
H 3.01 1.61 -1.16
C 0.23 -0.94 0.22
H -1.41 0.57 -1.50
H 4.17 0.87 -0.03
H -1.50 1.14 1.00
H 2.94 2.01 0.57
H -1.38 -1.13 -2.00
C -1.28 -0.80 0.13
C -1.85 0.13 1.19
C -1.76 -0.43 -1.26
H -2.85 -0.45 -1.30
C 1.01 0.33 -0.04
O 2.32 0.09 0.08
H 0.58 -1.69 -0.49
Br -1.98 -2.61 0.52
H 0.52 -1.30 1.21
O 0.55 1.41 -0.32
H -2.94 0.12 1.16

CS[C@H](Cl)CC(C)(C)C, C7H15ClS:

Vibrational wavenumbers, cm⁻¹: 36, 70, 94, 152, 180, 199, 222, 248, 258, 282, 303, 332, 353, 375, 407, 463, 480, 664, 733, 758, 803, 910, 931, 952, 955, 963, 980, 992, 1041, 1068, 1092, 1192, 1211, 1247, 1270, 1292, 1340, 1357, 1386, 1404, 1408, 1434, 1472, 1473, 1487, 1489, 1491, 1491, 1514, 1514, 1522, 3023, 3025, 3027, 3032, 3046, 3083, 3096, 3100, 3103, 3104, 3105, 3108, 3116, 3138, 3152
Zero-point energy: 548 kJ/mol
Entropy at 298.15 K (vibrations below 60 cm^-1 counted as 60): 450.7 J/(mol K)
Rotational constants (GHz): 1.790, 0.679, 0.575

24
CS[C@H](Cl)CC(C)(C)C C7H15ClS
H -2.00 -2.40 -0.22
C 0.48 -0.61 -1.82
H -2.58 0.09 -0.37
C -0.10 -0.64 0.62
C 0.40 0.75 1.00
C 2.23 2.30 2.36
C -1.18 -2.23 -0.92
S 1.77 0.58 2.15
H 0.10 -0.76 -2.83
H -2.19 -0.03 -2.09
H 0.73 1.32 0.14
H -1.43 1.21 -1.09
Cl -0.93 1.74 1.71
H 1.41 2.85 2.82
H -1.55 -2.42 -1.93
H -0.40 -2.96 -0.71
H 1.28 -1.33 -1.65
C -0.65 -0.80 -0.80
C -1.78 0.18 -1.10
H 3.09 2.32 3.02
H 0.74 -1.34 0.74
H 2.50 2.75 1.41
H -0.86 -0.94 1.35
H 0.91 0.39 -1.78

CC1=NNCC1, C4H8N2:

Vibrational wavenumbers, cm⁻¹: 171, 187, 307, 328, 497, 600, 685, 791, 862, 915, 964, 991, 1007, 1063, 1069, 1112, 1193, 1221, 1280, 1351, 1360, 1419, 1447, 1483, 1489, 1490, 1517, 1680, 3002, 3033, 3036, 3095, 3113, 3122, 3148, 3566
Zero-point energy: 321 kJ/mol
Entropy at 298.15 K (vibrations below 60 cm^-1 counted as 60): 315.1 J/(mol K)
Rotational constants (GHz): 7.625, 3.267, 2.431

14
CC1=NNCC1 C4H8N2
C 0.02 -0.96 0.28
H 2.04 0.16 -1.57
H 1.93 1.79 -0.87
C -1.48 -0.70 0.36
H -2.33 1.22 0.39
H -1.95 -0.89 -0.61
C 0.49 0.41 -0.13
H -1.99 -1.28 1.13
H 0.29 -1.74 -0.43
N -1.51 0.73 0.70
H 2.61 0.44 0.06
H 0.44 -1.22 1.26
N -0.38 1.32 0.09
C 1.84 0.72 -0.66